# Bond strengths of N#CC1COCC2CCOCNC12 (calculated, isolated molecules, 298.15 K, machine-learned potential, ±2 kJ/mol)

bond: radicals formed; bond dissociation enthalpy (kJ/mol)
C-C: [C]#N + [CH]1COCC2CCOCNC12; 510.2
C-H: N#CC1CO[CH]C2CCOCNC12 + [H]; 414.9
N-H: N#CC1COCC2CCOC[N]C12 + [H]; 408.3
C-H: N#CC1COCC2[CH]COCNC12 + [H]; 408.2
C-H: N#CC1[CH]OCC2CCOCNC12 + [H]; 407.2
C-H: N#CC1COC[C]2CCOCNC21 + [H]; 406.8
C-H: N#CC1COCC2C[CH]OCNC12 + [H]; 399.2
C-H: N#CC1COCC2CCO[CH]NC12 + [H]; 396.5
C-H: N#C[C]1COCC2CCOCNC12 + [H]; 386.3
C-H: N#CC1COCC2CCOCN[C]12 + [H]; 381.7